Calculated bonds broken and formed (isolated molecules, 298.15 K, bond dissociation enthalpies in kJ/mol, ±2 kJ/mol)

CCc1noc(Cl)n1 + CCl → CC(C)c1noc(Cl)n1 + Cl: ΔH -38 kJ/mol
  broken: C-H in CCc1noc(Cl)n1 378, C-Cl in CCl 350
  formed: C-C in CC(C)c1noc(Cl)n1 335, H-Cl in Cl 431

FC(F)(F)c1ccc(C2CC2S)cc1 + C → Cc1ccc(C2CC2S)cc1 + FC(F)F: ΔH 23 kJ/mol
  broken: C-C in FC(F)(F)c1ccc(C2CC2S)cc1 463, C-H in C 438
  formed: C-C in Cc1ccc(C2CC2S)cc1 432, C-H in FC(F)F 446